Effects of one substituent (computed, gas phase, 298.15 K, ±2 kJ/mol)

**Bond dissociation enthalpy**

substituent: molecule | product | bond dissociation enthalpy (kJ/mol)
methoxy: COc1ccc(C(F)(F)F)s1 | COc1c[c]c(C(F)(F)F)s1 + [H] | 488
benzyl: FC(F)(F)c1ccc(Cc2ccccc2)s1 | FC(F)(F)c1[c]cc(Cc2ccccc2)s1 + [H] | 488
acetoxy: CC(=O)Oc1ccc(C(F)(F)F)s1 | CC(=O)Oc1c[c]c(C(F)(F)F)s1 + [H] | 488
ethyl: CCc1ccc(C(F)(F)F)s1 | CCc1c[c]c(C(F)(F)F)s1 + [H] | 488
methyl: Cc1ccc(C(F)(F)F)s1 | Cc1c[c]c(C(F)(F)F)s1 + [H] | 489
4-methoxyphenyl: COc1ccc(-c2ccc(C(F)(F)F)s2)cc1 | COc1ccc(-c2c[c]c(C(F)(F)F)s2)cc1 + [H] | 489
4-methylphenyl: Cc1ccc(-c2ccc(C(F)(F)F)s2)cc1 | Cc1ccc(-c2c[c]c(C(F)(F)F)s2)cc1 + [H] | 489
phenyl: FC(F)(F)c1ccc(-c2ccccc2)s1 | FC(F)(F)c1[c]cc(-c2ccccc2)s1 + [H] | 489
hydroxymethyl: OCc1ccc(C(F)(F)F)s1 | OCc1c[c]c(C(F)(F)F)s1 + [H] | 489
acetyl: CC(=O)c1ccc(C(F)(F)F)s1 | CC(=O)c1c[c]c(C(F)(F)F)s1 + [H] | 489
H: FC(F)(F)c1cccs1 | FC(F)(F)c1[c]ccs1 + [H] | 490
4-pyridyl: FC(F)(F)c1ccc(-c2ccncc2)s1 | FC(F)(F)c1[c]cc(-c2ccncc2)s1 + [H] | 490
methylsulfonyl: CS(=O)(=O)c1ccc(C(F)(F)F)s1 | CS(=O)(=O)c1c[c]c(C(F)(F)F)s1 + [H] | 491
trifluoromethyl: FC(F)(F)c1ccc(C(F)(F)F)s1 | FC(F)(F)c1[c]cc(C(F)(F)F)s1 + [H] | 493

dimethylamino: C=Cc1cccc(C(=O)OCN(C)C)c1 | C=Cc1c[c]ccc1 + CN(C)CO[C]=O | 442
cyclopropyl: C=Cc1cccc(C(=O)OCC2CC2)c1 | C=Cc1c[c]ccc1 + O=[C]OCC1CC1 | 448
aminomethyl: C=Cc1cccc(C(=O)OCCN)c1 | C=Cc1c[c]ccc1 + NCCO[C]=O | 449
methyl: C=Cc1cccc(C(=O)OCC)c1 | C=Cc1c[c]ccc1 + CCO[C]=O | 449
phenyl: C=Cc1cccc(C(=O)OCc2ccccc2)c1 | C=Cc1c[c]ccc1 + O=[C]OCc1ccccc1 | 449
ethyl: C=Cc1cccc(C(=O)OCCC)c1 | C=Cc1c[c]ccc1 + CCCO[C]=O | 449
methylthio: C=Cc1cccc(C(=O)OCSC)c1 | C=Cc1c[c]ccc1 + CSCO[C]=O | 450
tert-butyl: C=Cc1cccc(C(=O)OCC(C)(C)C)c1 | C=Cc1c[c]ccc1 + CC(C)(C)CO[C]=O | 450
H: C=Cc1cccc(C(=O)OC)c1 | C=Cc1c[c]ccc1 + CO[C]=O | 451
hydroxymethyl: C=Cc1cccc(C(=O)OCCO)c1 | C=Cc1c[c]ccc1 + O=[C]OCCO | 452
carbamoyl: C=Cc1cccc(C(=O)OCC(N)=O)c1 | C=Cc1c[c]ccc1 + NC(=O)CO[C]=O | 452
acetoxy: C=Cc1cccc(C(=O)OCOC(C)=O)c1 | C=Cc1c[c]ccc1 + CC(=O)OCO[C]=O | 452
chloro: C=Cc1cccc(C(=O)OCCl)c1 | C=Cc1c[c]ccc1 + O=[C]OCCl | 454
mercapto: C=Cc1cccc(C(=O)OCS)c1 | C=Cc1c[c]ccc1 + O=[C]OCS | 454
hydroxy: C=Cc1cccc(C(=O)OCO)c1 | C=Cc1c[c]ccc1 + O=[C]OCO | 455
acetyl: C=Cc1cccc(C(=O)OCC(C)=O)c1 | C=Cc1c[c]ccc1 + CC(=O)CO[C]=O | 456
carboxy: C=Cc1cccc(C(=O)OCC(=O)O)c1 | C=Cc1c[c]ccc1 + O=[C]OCC(=O)O | 457
formyl: C=Cc1cccc(C(=O)OCC=O)c1 | C=Cc1c[c]ccc1 + O=[C]OCC=O | 457
trifluoromethyl: C=Cc1cccc(C(=O)OCC(F)(F)F)c1 | C=Cc1c[c]ccc1 + O=[C]OCC(F)(F)F | 458
methylsulfonyl: C=Cc1cccc(C(=O)OCS(C)(=O)=O)c1 | C=Cc1c[c]ccc1 + CS(=O)(=O)CO[C]=O | 458

**Cleavage of the disulfide with hydrogen with [H][H]**

substituent: molecule | product | reaction enthalpy (kJ/mol)
acetoxy: CSSCOC(C)=O | CC(=O)OCS + CS | -23
trifluoromethyl: CSSCC(F)(F)F | CS + FC(F)(F)CS | -21
methylsulfonyl: CSSCS(C)(=O)=O | CS + CS(=O)(=O)CS | -21
hydroxy: CSSCO | CS + OCS | -20
oxiranyl: CSSCC1CO1 | CS + SCC1CO1 | -19
fluoro: CSSCF | CS + FCS | -18
acetyl: CSSCC(C)=O | CC(=O)CS + CS | -18
ethyl: CCCSSC | CCCS + CS | -18
methyl: CCSSC | CCS + CS | -18
isopropyl: CSSCC(C)C | CC(C)CS + CS | -17
methoxycarbonyl: COC(=O)CSSC | COC(=O)CS + CS | -17
ethynyl: C#CCSSC | C#CCS + CS | -16
methylthio: CSCSSC | CS + CSCS | -16
bromo: CSSCBr | CS + SCBr | -15
propynyl: CC#CCSSC | CC#CCS + CS | -15
isopropenyl: C=C(C)CSSC | C=C(C)CS + CS | -15
cyano: CSSCC#N | CS + N#CCS | -13
4-pyridyl: CSSCc1ccncc1 | CS + SCc1ccncc1 | -11
4-nitrophenyl: CSSCc1ccc([N+](=O)[O-])cc1 | CS + O=[N+]([O-])c1ccc(CS)cc1 | -11
2-thienyl: CSSCc1cccs1 | CS + SCc1cccs1 | -9